Geometry and vibrations of O=C(CCF)C[C@H](O)[SiH3], C5H11FO2Si, computed (isolated molecules, Å, at the energy minimum)

Vibrational wavenumbers, cm⁻¹: 19, 54, 96, 105, 126, 146, 205, 254, 290, 331, 405, 418, 524, 531, 619, 633, 645, 764, 833, 866, 906, 937, 959, 962, 968, 1032, 1055, 1090, 1103, 1152, 1180, 1219, 1252, 1274, 1311, 1373, 1396, 1407, 1418, 1437, 1473, 1522, 1761, 2243, 2257, 2276, 3000, 3019, 3062, 3063, 3076, 3121, 3138, 3781
Zero-point energy: 4.221 eV
Entropy at 298.15 K (vibrations below 60 cm^-1 counted as 60): 440.6 J/(mol K)
Rotational constants (GHz): 2.527, 0.627, 0.546

20
C5H11FO2Si
O -1.335 1.298 -0.465
C -0.830 0.540 0.337
C -1.158 0.665 1.812
C -0.580 1.950 2.359
F 0.806 1.900 2.257
C 0.154 -0.527 -0.070
C 0.441 -0.530 -1.564
O -0.748 -0.778 -2.314
Si 1.674 -1.866 -2.064
H -2.244 0.703 1.914
H -0.777 -0.183 2.379
H -0.923 2.806 1.780
H -0.828 2.084 3.410
H 1.066 -0.362 0.515
H -0.250 -1.493 0.252
H 0.856 0.449 -1.833
H -1.320 -0.018 -2.168
H 1.933 -1.800 -3.512
H 1.130 -3.190 -1.705
H 2.934 -1.647 -1.322